# Conformers (computed, gas phase, atoms numbered as in the SMILES, hydrogens last, ±0.004 eV)

## CC(C)(C)CC(=O)/C=C\CCl

| conformer | shape | energy above the lowest (eV) |
| --- | --- | --- |
| 1 | C1-C2-C5-C6 -61°; C2-C5-C6-O7 86°; C5-C6-C8-C9 -178°; C8-C9-C10-Cl11 176° | 0.000 |
| 2 | C1-C2-C5-C6 59°; C2-C5-C6-O7 86°; C5-C6-C8-C9 166°; C8-C9-C10-Cl11 -156° | 0.002 |
| 3 | C1-C2-C5-C6 -180°; C2-C5-C6-O7 -1°; C5-C6-C8-C9 -163°; C8-C9-C10-Cl11 150° | 0.003 |
| 4 | C1-C2-C5-C6 -65°; C2-C5-C6-O7 82°; C5-C6-C8-C9 -161°; C8-C9-C10-Cl11 144° | 0.004 |

## C#C/C=C/C=N/C(C)=O

| conformer | shape | energy above the lowest (eV) |
| --- | --- | --- |
| 1 | C3-C4-C5-N6 -179°; C5-N6-C7-C8 -140° | 0.000 |
| 2 | C3-C4-C5-N6 3°; C5-N6-C7-C8 141° | 0.093 |

## C#C/C=C\C=N/C(C)=O

| conformer | shape | energy above the lowest (eV) |
| --- | --- | --- |
| 1 | C3-C4-C5-N6 -176°; C5-N6-C7-C8 114° | 0.000 |
| 2 | C3-C4-C5-N6 177°; C5-N6-C7-C8 -115° | 0.028 |